**Conformers of CC/N=C/CN(C)C (calculated, gas phase, atoms numbered as in the SMILES, hydrogens last, ±0.4 kJ/mol)**

conformer	shape	energy above the lowest (kJ/mol)
1	C1-C2-N3-C4 122°; N3-C4-C5-N6 132°; C4-C5-N6-C7 -69°	0.00
2	C1-C2-N3-C4 119°; N3-C4-C5-N6 126°; C4-C5-N6-C7 -72°	0.03
3	C1-C2-N3-C4 -119°; N3-C4-C5-N6 128°; C4-C5-N6-C7 -70°	0.24